Conformers (calculated, isolated molecules, atoms numbered as in the SMILES, hydrogens last, machine-learned potential, ±0.1 kcal/mol)

C=CC[C@@H](C=C)S/C=C\CCl

{"conformer": "1", "shape": "C1-C2-C3-C4 121°; C2-C3-C4-C5 175°; C3-C4-C5-C6 10°; C3-C4-S7-C8 -62°; C4-S7-C8-C9 136°", "energy_above_the_lowest_kcal_per_mol": 0.00}
{"conformer": "2", "shape": "C1-C2-C3-C4 115°; C2-C3-C4-C5 -62°; C3-C4-C5-C6 -126°; C3-C4-S7-C8 171°; C4-S7-C8-C9 -151°", "energy_above_the_lowest_kcal_per_mol": 0.87}
{"conformer": "3", "shape": "C1-C2-C3-C4 126°; C2-C3-C4-C5 178°; C3-C4-C5-C6 8°; C3-C4-S7-C8 -61°; C4-S7-C8-C9 141°", "energy_above_the_lowest_kcal_per_mol": 0.88}
{"conformer": "4", "shape": "C1-C2-C3-C4 125°; C2-C3-C4-C5 -180°; C3-C4-C5-C6 -121°; C3-C4-S7-C8 -180°; C4-S7-C8-C9 162°", "energy_above_the_lowest_kcal_per_mol": 1.08}
{"conformer": "5", "shape": "C1-C2-C3-C4 116°; C2-C3-C4-C5 68°; C3-C4-C5-C6 14°; C3-C4-S7-C8 -67°; C4-S7-C8-C9 154°", "energy_above_the_lowest_kcal_per_mol": 1.51}

C=CC[C@@H](C=C)S/C=C/Cc1ccccc1

{"conformer": "1", "shape": "C1-C2-C3-C4 133°; C2-C3-C4-C5 179°; C3-C4-C5-C6 9°; C3-C4-S7-C8 -58°; C4-S7-C8-C9 118°", "energy_above_the_lowest_kcal_per_mol": 0.00}
{"conformer": "2", "shape": "C1-C2-C3-C4 135°; C2-C3-C4-C5 178°; C3-C4-C5-C6 -117°; C3-C4-S7-C8 -54°; C4-S7-C8-C9 115°", "energy_above_the_lowest_kcal_per_mol": 1.30}

C=CC[C@@H](C=C)S/C=C\Cl

{"conformer": "1", "shape": "C1-C2-C3-C4 124°; C2-C3-C4-C5 172°; C3-C4-C5-C6 8°; C3-C4-S7-C8 -68°; C4-S7-C8-C9 167°", "energy_above_the_lowest_kcal_per_mol": 0.00}
{"conformer": "2", "shape": "C1-C2-C3-C4 -134°; C2-C3-C4-C5 67°; C3-C4-C5-C6 11°; C3-C4-S7-C8 -70°; C4-S7-C8-C9 168°", "energy_above_the_lowest_kcal_per_mol": 0.41}
{"conformer": "3", "shape": "C1-C2-C3-C4 119°; C2-C3-C4-C5 68°; C3-C4-C5-C6 -120°; C3-C4-S7-C8 68°; C4-S7-C8-C9 -170°", "energy_above_the_lowest_kcal_per_mol": 0.60}
{"conformer": "4", "shape": "C1-C2-C3-C4 -119°; C2-C3-C4-C5 68°; C3-C4-C5-C6 -124°; C3-C4-S7-C8 67°; C4-S7-C8-C9 -171°", "energy_above_the_lowest_kcal_per_mol": 1.04}
{"conformer": "5", "shape": "C1-C2-C3-C4 118°; C2-C3-C4-C5 -59°; C3-C4-C5-C6 -122°; C3-C4-S7-C8 65°; C4-S7-C8-C9 -168°", "energy_above_the_lowest_kcal_per_mol": 1.08}

C=CC[C@@H](C=C)S/C=C\N

{"conformer": "1", "shape": "C1-C2-C3-C4 117°; C2-C3-C4-C5 -61°; C3-C4-C5-C6 -132°; C3-C4-S7-C8 166°; C4-S7-C8-C9 107°", "energy_above_the_lowest_kcal_per_mol": 0.00}
{"conformer": "2", "shape": "C1-C2-C3-C4 -122°; C2-C3-C4-C5 63°; C3-C4-C5-C6 -131°; C3-C4-S7-C8 174°; C4-S7-C8-C9 -123°", "energy_above_the_lowest_kcal_per_mol": 0.01}
{"conformer": "3", "shape": "C1-C2-C3-C4 120°; C2-C3-C4-C5 176°; C3-C4-C5-C6 -119°; C3-C4-S7-C8 88°; C4-S7-C8-C9 75°", "energy_above_the_lowest_kcal_per_mol": 1.07}
{"conformer": "4", "shape": "C1-C2-C3-C4 119°; C2-C3-C4-C5 -60°; C3-C4-C5-C6 -125°; C3-C4-S7-C8 57°; C4-S7-C8-C9 105°", "energy_above_the_lowest_kcal_per_mol": 1.32}
{"conformer": "5", "shape": "C1-C2-C3-C4 118°; C2-C3-C4-C5 177°; C3-C4-C5-C6 -117°; C3-C4-S7-C8 88°; C4-S7-C8-C9 104°", "energy_above_the_lowest_kcal_per_mol": 1.99}

C=CC[C@@H](C=C)S/C=C\NC(C)=O

{"conformer": "1", "shape": "C1-C2-C3-C4 137°; C2-C3-C4-C5 172°; C3-C4-C5-C6 -121°; C3-C4-S7-C8 -67°; C4-S7-C8-C9 108°", "energy_above_the_lowest_kcal_per_mol": 0.00}
{"conformer": "2", "shape": "C1-C2-C3-C4 120°; C2-C3-C4-C5 66°; C3-C4-C5-C6 -129°; C3-C4-S7-C8 176°; C4-S7-C8-C9 -114°", "energy_above_the_lowest_kcal_per_mol": 0.29}
{"conformer": "3", "shape": "C1-C2-C3-C4 117°; C2-C3-C4-C5 -60°; C3-C4-C5-C6 -127°; C3-C4-S7-C8 170°; C4-S7-C8-C9 -122°", "energy_above_the_lowest_kcal_per_mol": 0.81}
{"conformer": "4", "shape": "C1-C2-C3-C4 116°; C2-C3-C4-C5 65°; C3-C4-C5-C6 19°; C3-C4-S7-C8 -66°; C4-S7-C8-C9 110°", "energy_above_the_lowest_kcal_per_mol": 0.88}
{"conformer": "5", "shape": "C1-C2-C3-C4 134°; C2-C3-C4-C5 172°; C3-C4-C5-C6 10°; C3-C4-S7-C8 -69°; C4-S7-C8-C9 107°", "energy_above_the_lowest_kcal_per_mol": 1.25}

C=CC[C@@H](C=C)S/C=C/OC(F)(F)F

{"conformer": "1", "shape": "C1-C2-C3-C4 117°; C2-C3-C4-C5 64°; C3-C4-C5-C6 -129°; C3-C4-S7-C8 175°; C4-S7-C8-C9 -128°", "energy_above_the_lowest_kcal_per_mol": 0.00}
{"conformer": "2", "shape": "C1-C2-C3-C4 130°; C2-C3-C4-C5 178°; C3-C4-C5-C6 10°; C3-C4-S7-C8 -60°; C4-S7-C8-C9 119°", "energy_above_the_lowest_kcal_per_mol": 0.00}
{"conformer": "3", "shape": "C1-C2-C3-C4 128°; C2-C3-C4-C5 178°; C3-C4-C5-C6 -127°; C3-C4-S7-C8 175°; C4-S7-C8-C9 121°", "energy_above_the_lowest_kcal_per_mol": 0.82}
{"conformer": "4", "shape": "C1-C2-C3-C4 119°; C2-C3-C4-C5 65°; C3-C4-C5-C6 -129°; C3-C4-S7-C8 177°; C4-S7-C8-C9 -124°", "energy_above_the_lowest_kcal_per_mol": 0.91}
{"conformer": "5", "shape": "C1-C2-C3-C4 118°; C2-C3-C4-C5 66°; C3-C4-C5-C6 -121°; C3-C4-S7-C8 63°; C4-S7-C8-C9 -124°", "energy_above_the_lowest_kcal_per_mol": 1.21}